**Enthalpies of isomers, calculated (gas phase, 298.15 K)**

C4H4ClF2NO (±0.8 kJ/mol)

isomer: relative enthalpy (kJ/mol)
- O=C(CCl)/N=C\C(F)F: 7
- O=C(CCl)/N=C/C(F)F: 0

C6H6FN3O2 (±2 kJ/mol)

- NNc1cc(F)ccc1[N+](=O)[O-]: 454
- CC(=O)Nc1nc(F)ncc1O: 36
- NC(=O)Cc1nc(O)cc(F)n1: 0

C9H14O4S (±1 kJ/mol)

- C=C[C@@H](O/C=C/CC(C)=O)S(C)(=O)=O: 11
- C=C[C@@H](O/C=C\CC(C)=O)S(C)(=O)=O: 0

C13H24N5P (±1.2 kJ/mol)

- C[P@@](C[C@@H](N)N[C@]12CC[C@@H]1CCNC2)c1cnc[nH]1: 45
- C[P@@](C[C@@H](N)N[C@@]12CC[C@H]1CCNC2)c1cnc[nH]1: 30
- C[P@@](C[C@@H](N)N[C@@]12CC[C@@H]1CCNC2)c1cnc[nH]1: 2
- C[P@@](C[C@@H](N)N[C@]12CC[C@H]1CCNC2)c1cnc[nH]1: 0

C7H11Cl2NS (±0.9 kJ/mol)

- N[C@@]12C[C@@H](Cl)C[C@H]1[C@H](Cl)CS2: 40
- N[C@@]12C[C@@H](Cl)C[C@@H]1[C@H](Cl)CS2: 2
- N[C@@]12C[C@H](Cl)C[C@@H]1[C@@H](Cl)CS2: 2
- N[C@@]12C[C@@H](Cl)C[C@@H]1[C@@H](Cl)CS2: 0

C9H9N3O3S (±3 kJ/mol)

- CC(=O)NC(=S)Nc1ccc([N+](=O)[O-])cc1: 218
- Nc1ccc2cnc(S(N)(=O)=O)c(O)c2c1: 0

C7H11N (±0.8 kJ/mol)

- C=C/C=N\C1CCC1: 15
- C=C/C=N/C1CCC1: 0

C2H2N4O3S (±1.9 kJ/mol)

- O=[N+]([O-])c1snnc1NO: 132
- O=[N+]([O-])[C@@H](O)c1nnns1: 0